Bond lengths and angles, computed (gas phase, atoms numbered as in the SMILES, hydrogens last)

**C=C[C@@H]1CCCc2conc2C1**

bond     length (Å)
C1=C2    1.331
C2-C3    1.500
C3-C4    1.536
C4-C5    1.529
C5-C6    1.529
C6-C7    1.491
C7:C8    1.353
C8:O9    1.343
O9:N10   1.393
N10:C11  1.309
C11-C12  1.489
C12-C3   1.537
C11:C7   1.427
C1-H13   1.082
C1-H14   1.080
C2-H15   1.087
C3-H16   1.094
C4-H17   1.092
C4-H18   1.096
C5-H19   1.093
C5-H20   1.092
C6-H21   1.090
C6-H22   1.094
C8-H23   1.076
C12-H24  1.094
C12-H25  1.089

angle        value (degrees)
C1-C2-C3     124.6
C2-C3-C4     109.1
C2-C3-C12    108.6
C4-C3-C12    113.6
C3-C4-C5     117.4
C4-C5-C6     115.4
C5-C6-C7     113.0
C6-C7-C8     130.1
C6-C7-C11    127.0
C8-C7-C11    102.8
C7-C8-O9     111.1
C8-O9-N10    108.3
O9-N10-C11   105.9
N10-C11-C12  120.4

**C=Cc1cnnnc1C(=O)c1cc[nH]c1S(=O)(=O)COC(F)(F)F**

bond     length (Å)
C1=C2    1.336
C2-C3    1.466
C3:C4    1.390
C4:N5    1.333
N5:N6    1.319
N6:N7    1.320
N7:C8    1.333
C8-C9    1.501
C9=O10   1.217
C9-C11   1.471
C11:C12  1.418
C12:C13  1.373
C13:N14  1.360
N14:C15  1.362
C15-S16  1.743
S16=O17  1.432
S16=O18  1.428
S16-C19  1.794
C19-O20  1.419
O20-C21  1.350
C21-F22  1.333
C21-F23  1.319
C21-F24  1.331
C8:C3    1.393
C15:C11  1.394
C1-H25   1.082
C1-H26   1.079
C2-H27   1.080
C4-H28   1.081
C12-H29  1.075
C13-H30  1.075
N14-H31  1.007
C19-H32  1.089
C19-H33  1.087

angle       value (degrees)
C1-C2-C3    122.4
C2-C3-C4    122.5
C2-C3-C8    124.5
C4-C3-C8    113.0
C3-C4-N5    123.7
C4-N5-N6    119.5
N5-N6-N7    120.8
N6-N7-C8    120.8
N7-C8-C9    114.5
N7-C8-C3    122.2
C9-C8-C3    123.2
C8-C9-O10   118.8
C8-C9-C11   120.6
O10-C9-C11  120.6